Proton affinities (computed, isolated molecules, 298.15 K, ±2 kJ/mol)

**CC(=O)OCC(O)CN**

ion formed: atom; proton affinity (kJ/mol)
CC(=O)OCC(O)C[NH3+]: N; 955
CC(=[OH+])OCC(O)CN: O; 900

**CC(C)CC(O)CBr**

CC(C)CC([OH2+])CBr: O; 805